Calculated enthalpies of isomers (isolated molecules, 298.15 K):

**C12H20F2N3O2PSi (±1.3 kJ/mol)**

| isomer | relative enthalpy (kJ/mol) |
| --- | --- |
| CO[C@H](C(F)F)[P@](C)c1nc(C(N)=O)cc([Si](C)(C)C)n1 | 0 |
| CO[C@H](C(F)F)[P@@](C)c1nc(C(N)=O)cc([Si](C)(C)C)n1 | 0 |

**C10H20SSi (±0.9 kJ/mol)**

| isomer | relative enthalpy (kJ/mol) |
| --- | --- |
| C=C[C@H](S/C=C/CC)[Si](C)(C)C | 1 |
| C=C[C@H](S/C=C\CC)[Si](C)(C)C | 0 |

**C15H27FN2OS (±1.3 kJ/mol)**

| isomer | relative enthalpy (kJ/mol) |
| --- | --- |
| C[C@H](C1CCCC1)[C@]12C[C@@](N)(F)CCC[C@@H]1S[C@H](O)N2 | 16 |
| C[C@H](C1CCCC1)[C@]12C[C@@](N)(F)CCC[C@H]1S[C@H](O)N2 | 4 |
| C[C@H](C1CCCC1)[C@]12C[C@](N)(F)CCC[C@H]1S[C@H](O)N2 | 0 |
| C[C@H](C1CCCC1)[C@]12C[C@@](N)(F)CCC[C@H]1S[C@@H](O)N2 | 0 |

**C10H18O3S2 (±3 kJ/mol)**

| isomer | relative enthalpy (kJ/mol) |
| --- | --- |
| CO[C@H]1[C@@H]2CCC[C@H]2SC[C@@H]1S(C)(=O)=O | 47 |
| CS/C=C/[C@H]1CS[C@H](C)[C@@](O)(CO)[C@H]1O | 44 |
| CO[C@H]1CC[C@H](O[C@@H]2CCSC[C@H]2S)O1 | 41 |
| CS(=O)(=O)[C@H]1C[C@H]2CS[C@@H](CO)C[C@@H]2C1 | 0 |

**C13H16O3 (±1.1 kJ/mol)**

| isomer | relative enthalpy (kJ/mol) |
| --- | --- |
| COCCOC(=O)/C=C\c1ccc(C)cc1 | 19 |
| COCCOC(=O)/C=C/c1ccc(C)cc1 | 0 |

**C12H21NO4 (±3 kJ/mol)**

| isomer | relative enthalpy (kJ/mol) |
| --- | --- |
| CCO[C@]12C[C@H](OCO)CC[C@H]1[C@]2(C)/C=N/O | 246 |
| CO[C@H]1CO[C@H]2[C@H](CNC[C@H]2OC[C@H]2CO2)C1 | 217 |
| CN(C)[C@]1(OC(=O)O)C[C@H](CCO)[C@H]2C[C@H]2C1 | 23 |
| CO[C@H]1CCCC[C@@H]2[C@H](C(=O)O)OCC[C@@H]2N1 | 0 |

**C13H26BN3O2S (±1.3 kJ/mol)**

| isomer | relative enthalpy (kJ/mol) |
| --- | --- |
| N[C@]1(B(O)O)C[C@H]2CCCC[C@H]2[C@@H](N[C@H]2CCCS2)N1 | 28 |
| N[C@]1(B(O)O)C[C@H]2CCCC[C@H]2[C@H](N[C@H]2CCCS2)N1 | 26 |
| N[C@]1(B(O)O)C[C@H]2CCCC[C@@H]2[C@@H](N[C@@H]2CCCS2)N1 | 6 |
| N[C@]1(B(O)O)C[C@H]2CCCC[C@@H]2[C@@H](N[C@H]2CCCS2)N1 | 0 |

**C10H15N (±0.9 kJ/mol)**

| isomer | relative enthalpy (kJ/mol) |
| --- | --- |
| C#CC/C=C\C=N/C(C)(C)C | 34 |
| C#CC/C=C/C=N\C(C)(C)C | 19 |
| C#CC/C=C\C=N\C(C)(C)C | 10 |
| C#CC/C=C/C=N/C(C)(C)C | 0 |